# Computed electron affinities of radicals (isolated molecules, 298.15 K, ±0.5 kcal/mol)

| radical | anion | electron affinity (kcal/mol) |
| --- | --- | --- |
| O=C(O)[CH]c1cnc[nH]1 | O=C(O)[CH-]c1cnc[nH]1 | 46.7 |
| O=CC1=CN=C[N]1 | O=Cc1cnc[n-]1 | 78.0 |
| O=C(O)CC1=CN=C[N]1 | O=C(O)Cc1cnc[n-]1 | 78.5 |
| [O]C(=O)Cc1cnc[nH]1 | O=C([O-])Cc1cnc[nH]1 | 95.4 |